Conformers (computed, isolated molecules, atoms numbered as in the SMILES, hydrogens last, from a machine-learned potential, ±0.1 kcal/mol):

N[C@H]1C[C@H](C(=O)O)CO1:

conformer: shape | relative energy (kcal/mol)
- 1: H10-N1-C2-C3 180°; C3-C4-C5-O6 -19°; C4-C5-O7-H16 177° | 0.00
- 2: H10-N1-C2-C3 -179°; C3-C4-C5-O6 -3°; C4-C5-O7-H16 179° | 0.19
- 3: H10-N1-C2-C3 178°; C3-C4-C5-O6 -87°; C4-C5-O7-H16 -177° | 0.49
- 4: H10-N1-C2-C3 62°; C3-C4-C5-O6 -13°; C4-C5-O7-H16 177° | 1.57
- 5: H10-N1-C2-C3 -177°; C3-C4-C5-O6 -108°; C4-C5-O7-H16 -178° | 1.85

N[C@H]1C[C@H](C=O)CO1:

- 1: H9-N1-C2-C3 -178°; C3-C4-C5-O6 5° | 0.00
- 2: H9-N1-C2-C3 -175°; C3-C4-C5-O6 124° | 0.79
- 3: H9-N1-C2-C3 57°; C3-C4-C5-O6 8° | 1.25
- 4: H9-N1-C2-C3 62°; C3-C4-C5-O6 120° | 1.37